Heats of reaction (computed, isolated molecules, 298.15 K, ±1.8 to 5 kJ/mol)

reaction: ΔH (kJ/mol) | ΔG (kJ/mol)
CS(=O)(=O)c1ccc(CN)cn1 + chlorine (ClCl) ⇌ CS(=O)(=O)c1cc(Cl)c(CN)cn1 + hydrogen chloride (Cl): -120 | -116
CS(=O)(=O)c1ccc(CN)cn1 + methane (C) ⇌ methylamine (CN) + Cc1ccc(S(C)(=O)=O)nc1: 17 | 7
CS(=O)(=O)c1ccc(CN)cn1 + nitric acid (O[N+](=O)[O-]) ⇌ CS(=O)(=O)c1ncc(CN)cc1[N+](=O)[O-] + water (O): -80 | -73
CS(=O)(=O)c1ccc(CN)cn1 + chlorine (ClCl) ⇌ CS(=O)(=O)c1ccc(C(N)Cl)cn1 + hydrogen chloride (Cl): -137 | -132
CS(=O)(=O)c1ccc(CN)cn1 + chlorine (ClCl) ⇌ NCc1ccc(S(=O)(=O)CCl)nc1 + hydrogen chloride (Cl): -98 | -95
CS(=O)(=O)c1ccc(CN)cn1 + nitric acid (O[N+](=O)[O-]) ⇌ CS(=O)(=O)c1ccc(CN)c([N+](=O)[O-])n1 + water (O): -108 | -101
CS(=O)(=O)c1ccc(CN)cn1 + chlorine (ClCl) ⇌ CS(=O)(=O)c1ccc(CN)c(Cl)n1 + hydrogen chloride (Cl): -128 | -124
N#CC1C2CCCNC12 + hydrogen ([H][H]) ⇌ N#CCC1CCCCN1: -166 | -132
N#CC1C2CCCNC12 + chlorine (ClCl) ⇌ N#CC1C2NCCCC12Cl + hydrogen chloride (Cl): -116 | -113
N#CC1C2CCCNC12 + water (O) ⇌ NC(=O)C1C2CCCNC21: -68 | -24
N#CC1C2CCCNC12 + hydrogen ([H][H]) ⇌ N#CCC1CCCNC1: -157 | -123
N#CC1C2CCCNC12 + methane (C) ⇌ hydrogen cyanide (C#N) + CC1C2CCCNC12: 46 | 44
N#CC1C2CCCNC12 + chlorine (ClCl) ⇌ N#CC1C2CCC(Cl)NC12 + hydrogen chloride (Cl): -149 | -147
CC(C)C1CCC(C(F)(F)F)CC1 + methane (C) ⇌ CC1CCC(C(F)(F)F)CC1 + propane (CCC): 10 | 2
CC(C)C1CCC(C(F)(F)F)CC1 + chlorine (ClCl) ⇌ CC(C)C1CCC(C(F)(F)F)C(Cl)C1 + hydrogen chloride (Cl): -118 | -115
CC(C)C1CCC(C(F)(F)F)CC1 + chlorine (ClCl) ⇌ CC(C)C1(Cl)CCC(C(F)(F)F)CC1 + hydrogen chloride (Cl): -139 | -135
Cc1nc2ccc(C=O)cc2[nH]1 + nitric acid (O[N+](=O)[O-]) ⇌ Cc1nc2cc([N+](=O)[O-])c(C=O)cc2[nH]1 + water (O): -105 | -99
Cc1nc2ccc(C=O)cc2[nH]1 + hydrogen ([H][H]) ⇌ Cc1nc2ccc(CO)cc2[nH]1: -52 | -17
Cc1nc2ccc(C=O)cc2[nH]1 + methane (C) ⇌ formaldehyde (C=O) + Cc1ccc2nc(C)[nH]c2c1: 61 | 52
Cc1nc2ccc(C=O)cc2[nH]1 + chlorine (ClCl) ⇌ O=Cc1ccc2nc(CCl)[nH]c2c1 + hydrogen chloride (Cl): -107 | -103
Cc1nc2ccc(C=O)cc2[nH]1 + hydrogen cyanide (C#N) ⇌ Cc1nc2ccc(C(O)C#N)cc2[nH]1: -31 | 13
Cc1nc2ccc(C=O)cc2[nH]1 + hydrogen peroxide (OO) ⇌ Cc1nc2ccc(C(=O)O)cc2[nH]1 + water (O): -363 | -357
Cc1nc2ccc(C=O)cc2[nH]1 + nitric acid (O[N+](=O)[O-]) ⇌ Cc1nc2c([N+](=O)[O-])cc(C=O)cc2[nH]1 + water (O): -104 | -99
Cc1nc2ccc(C=O)cc2[nH]1 + methylamine (CN) ⇌ CN=Cc1ccc2nc(C)[nH]c2c1 + water (O): -18 | -13
C1=C(C2CC2)CC1 + chlorine (ClCl) ⇌ ClC1CC1C1=CCC1 + hydrogen chloride (Cl): -119 | -117
C1=C(C2CC2)CC1 + hydrogen ([H][H]) ⇌ cyclopropylcyclobutane (C1CC(C2CC2)C1): -126 | -87
C1=C(C2CC2)CC1 + water (O) ⇌ OC1(C2CC2)CCC1: -65 | -13
C1=C(C2CC2)CC1 + chlorine (ClCl) ⇌ ClC1CC=C1C1CC1 + hydrogen chloride (Cl): -132 | -130
C1=C(C2CC2)CC1 + hydrogen chloride (Cl) ⇌ ClC1(C2CC2)CCC1: -80 | -31
C1=C(C2CC2)CC1 + hydrogen ([H][H]) ⇌ CC(C)C1=CCC1: -155 | -122
C1=C(C2CC2)CC1 + water (O) ⇌ OC1CCC1C1CC1: -55 | -7
C1=C(C2CC2)CC1 + hydrogen bromide (Br) ⇌ BrC1CCC1C1CC1: -87 | -41
c1ccc(-c2ccccc2-c2ccccc2)cc1 + chlorine (ClCl) ⇌ Clc1cccc(-c2ccccc2-c2ccccc2)c1 + hydrogen chloride (Cl): -124 | -122
c1ccc(-c2ccccc2-c2ccccc2)cc1 + nitric acid (O[N+](=O)[O-]) ⇌ O=[N+]([O-])c1ccc(-c2ccccc2-c2ccccc2)cc1 + water (O): -130 | -125
c1ccc(-c2ccccc2-c2ccccc2)cc1 + chlorine (ClCl) ⇌ Clc1ccccc1-c1ccccc1-c1ccccc1 + hydrogen chloride (Cl): -121 | -120
c1ccc(-c2ccccc2-c2ccccc2)cc1 + nitric acid (O[N+](=O)[O-]) ⇌ O=[N+]([O-])c1ccccc1-c1ccccc1-c1ccccc1 + water (O): -118 | -111
CONC(=O)NS(C)(=O)=O + chlorine (ClCl) ⇌ CS(=O)(=O)NC(=O)NOCCl + hydrogen chloride (Cl): -128 | -123
CONC(=O)NS(C)(=O)=O + water (O) ⇌ CON + CS(=O)(=O)NC(=O)O: 14 | 7
CONC(=O)NS(C)(=O)=O + chlorine (ClCl) ⇌ CONC(=O)NS(=O)(=O)CCl + hydrogen chloride (Cl): -94 | -91
CONC(=O)NS(C)(=O)=O + water (O) ⇌ CONC(=O)O + CS(N)(=O)=O: -4 | -10
CC(C)(Br)CS ⇌ C=C(C)CS + hydrogen bromide (Br): 79 | 32
CC(C)(Br)CS + methane (C) ⇌ CC(C)Br + CCS: 24 | 13
CC(C)(Br)CS + hydrogen chloride (Cl) ⇌ CC(C)(Cl)CS + hydrogen bromide (Br): 7 | 7
CC(C)(Br)CS + chlorine (ClCl) ⇌ CC(C)(Br)C(S)Cl + hydrogen chloride (Cl): -109 | -105
CC(C)(Br)CS + ammonia (N) ⇌ CC(C)(N)CS + hydrogen bromide (Br): 18 | 20
CC(C)(Br)CS + chlorine (ClCl) ⇌ CC(Br)(CS)CCl + hydrogen chloride (Cl): -118 | -115
NC(=O)CC=CCOP(=O)(O)O + bromine (BrBr) ⇌ NC(=O)CC(Br)C(Br)COP(=O)(O)O: -103 | -54
NC(=O)CC=CCOP(=O)(O)O + chlorine (ClCl) ⇌ NC(=O)CC=CC(Cl)OP(=O)(O)O + hydrogen chloride (Cl): -114 | -116
NC(=O)CC=CCOP(=O)(O)O + water (O) ⇌ ammonia (N) + O=C(O)CC=CCOP(=O)(O)O: 25 | 22
NC(=O)CC=CCOP(=O)(O)O + hydrogen ([H][H]) ⇌ NC(=O)CCCCOP(=O)(O)O: -129 | -91
NC(=O)CC=CCOP(=O)(O)O + water (O) ⇌ NC(=O)CC(O)CCOP(=O)(O)O: -46 | -1
NC(=O)CC=CCOP(=O)(O)O + hydrogen chloride (Cl) ⇌ NC(=O)CCC(Cl)COP(=O)(O)O: -38 | -2
NC(=O)CC=CCOP(=O)(O)O + hydrogen chloride (Cl) ⇌ NC(=O)CC(Cl)CCOP(=O)(O)O: -56 | -10
NC(=O)CC=CCOP(=O)(O)O + 1,3-butadiene (C=CC=C) ⇌ NC(=O)CC1CC=CCC1COP(=O)(O)O: -156 | -94
NC(=O)C1CCCC(C(=O)O)O1 + chlorine (ClCl) ⇌ NC(=O)C1CC(Cl)CC(C(=O)O)O1 + hydrogen chloride (Cl): -129 | -125
NC(=O)C1CCCC(C(=O)O)O1 ⇌ NC(=O)C1CCCCO1 + carbon dioxide (O=C=O): -29 | -74
NC(=O)C1CCCC(C(=O)O)O1 + chlorine (ClCl) ⇌ NC(=O)C1CCCC(Cl)(C(=O)O)O1 + hydrogen chloride (Cl): -117 | -113
NC(=O)C1CCCC(C(=O)O)O1 + methanol (CO) ⇌ COC(=O)C1CCCC(C(N)=O)O1 + water (O): -21 | -16
NC(=O)C1CCCC(C(=O)O)O1 + methylamine (CN) ⇌ CNC(=O)C1CCCC(C(N)=O)O1 + water (O): -39 | -37
NC(=O)C1CCCC(C(=O)O)O1 + methane (C) ⇌ CC1CCCC(C(N)=O)O1 + formic acid (O=CO): 19 | 11
NC(=O)C1CCCC(C(=O)O)O1 + water (O) ⇌ ammonia (N) + O=C(O)C1CCCC(C(=O)O)O1: 19 | 20
NC(=O)C1CCCC(C(=O)O)O1 + methane (C) ⇌ CC1CCCC(C(=O)O)O1 + formamide (NC=O): 29 | 19
Fc1ccc(Cc2ccccc2)nn1 + nitric acid (O[N+](=O)[O-]) ⇌ O=[N+]([O-])c1ccc(Cc2ccc(F)nn2)cc1 + water (O): -126 | -120
Fc1ccc(Cc2ccccc2)nn1 + methane (C) ⇌ Cc1ccc(F)nn1 + toluene (Cc1ccccc1): 12 | -3
Fc1ccc(Cc2ccccc2)nn1 + nitric acid (O[N+](=O)[O-]) ⇌ O=[N+]([O-])c1cc(F)nnc1Cc1ccccc1 + water (O): -97 | -89
Fc1ccc(Cc2ccccc2)nn1 + chlorine (ClCl) ⇌ Fc1cc(Cl)c(Cc2ccccc2)nn1 + hydrogen chloride (Cl): -117 | -114
Fc1ccc(Cc2ccccc2)nn1 + chlorine (ClCl) ⇌ Fc1ccc(Cc2ccccc2Cl)nn1 + hydrogen chloride (Cl): -125 | -121
Fc1ccc(Cc2ccccc2)nn1 + chlorine (ClCl) ⇌ Fc1ccc(C(Cl)c2ccccc2)nn1 + hydrogen chloride (Cl): -114 | -111
Cc1ccc(C2C=CC(C(F)F)C=C2)cc1 + chlorine (ClCl) ⇌ Cc1ccc(C2C=CC(C(F)F)C=C2)c(Cl)c1 + hydrogen chloride (Cl): -123 | -119
Cc1ccc(C2C=CC(C(F)F)C=C2)cc1 + hydrogen chloride (Cl) ⇌ Cc1ccc(C2C=CC(C(F)F)CC2Cl)cc1: -60 | -13
Cc1ccc(C2C=CC(C(F)F)C=C2)cc1 + hydrogen bromide (Br) ⇌ Cc1ccc(C2C=CC(C(F)F)CC2Br)cc1: -68 | -20
Cc1ccc(C2C=CC(C(F)F)C=C2)cc1 + hydrogen bromide (Br) ⇌ Cc1ccc(C2C=CC(C(F)F)C(Br)C2)cc1: -66 | -19
Cc1ccc(C2C=CC(C(F)F)C=C2)cc1 + chlorine (ClCl) ⇌ Cc1ccc(C2C=CC(C(F)(F)Cl)C=C2)cc1 + hydrogen chloride (Cl): -127 | -122
Cc1ccc(C2C=CC(C(F)F)C=C2)cc1 + nitric acid (O[N+](=O)[O-]) ⇌ Cc1ccc(C2C=CC(C(F)F)C=C2)c([N+](=O)[O-])c1 + water (O): -117 | -109
Cc1ccc(C2C=CC(C(F)F)C=C2)cc1 + water (O) ⇌ Cc1ccc(C2C=CC(C(F)F)C(O)C2)cc1: -39 | 10
Cc1ccc(C2C=CC(C(F)F)C=C2)cc1 + nitric acid (O[N+](=O)[O-]) ⇌ Cc1ccc(C2C=CC(C(F)F)C=C2)cc1[N+](=O)[O-] + water (O): -120 | -110